Conformers of c1nscc1C[C@H]1CS[C@@H]2CSCC[C@@H]12 (calculated, gas phase, atoms numbered as in the SMILES, hydrogens last, from a machine-learned potential, ±0.4 kJ/mol)

| conformer | shape | energy above the lowest (kJ/mol) |
| --- | --- | --- |
| 1 | C4-C5-C6-C7 -107°; C5-C6-C7-C8 66°; S9 on C10 equatorial; C7 on C15 equatorial | 0.00 |
| 2 | C4-C5-C6-C7 79°; C5-C6-C7-C8 60°; S9 on C10 equatorial; C7 on C15 equatorial | 1.52 |
| 3 | C4-C5-C6-C7 126°; C5-C6-C7-C8 176°; S9 on C10 equatorial; C7 on C15 equatorial | 5.39 |
| 4 | C4-C5-C6-C7 68°; C5-C6-C7-C8 -64°; S9 on C10 equatorial; C7 on C15 equatorial | 9.32 |